Calculated forces (kJ/mol/Å, ±0.9) and positions (Å), distorted molecules. Atoms in the order of the SMILES, hydrogens last

N/C=C/c1ccc(C(F)(F)F)cc1

Energy above the relaxed shape: 388.8 kJ/mol

Forces:
N1 884.6 -668.1 614.9
C2 -355.6 26.9 -43.9
C3 93.7 267.0 -612.2
C4 -247.2 36.5 335.9
C5 -158.3 -145.3 43.8
C6 268.2 102.6 19.6
C7 313.5 -15.0 -247.1
C8 -569.4 -291.8 -340.8
F9 265.5 95.2 309.0
F10 25.8 181.2 109.5
F11 63.9 6.8 -79.1
C12 -264.8 -277.5 1390.1
C13 28.3 42.9 -564.0
H14 -95.1 131.9 -249.5
H15 -497.3 451.5 -209.5
H16 151.8 51.6 -20.7
H17 -75.5 -278.7 434.9
H18 -92.7 -19.2 86.9
H19 -114.9 42.4 -252.2
H20 292.7 267.3 -898.6
H21 82.9 -8.4 173.2

Positions:
N1 -4.416 -0.485 0.070
C2 -2.964 -0.202 -0.089
C3 -1.928 -0.513 0.725
C4 -0.488 -0.311 0.253
C5 0.444 -0.251 1.294
C6 1.744 -0.052 1.107
C7 2.071 0.355 -0.198
C8 3.648 0.671 -0.469
F9 4.118 1.373 0.442
F10 4.264 -0.540 -0.782
F11 3.687 1.410 -1.581
C12 1.197 0.338 -1.385
C13 -0.134 0.041 -0.981
H14 -4.464 -0.963 1.049
H15 -5.102 0.019 -0.200
H16 -3.008 0.267 -1.055
H17 -2.039 -1.116 1.478
H18 0.196 -0.535 2.279
H19 2.451 -0.137 2.056
H20 1.462 0.591 -2.215
H21 -0.871 0.038 -1.870

Bond to hydrogen, length, relaxed length, force on H away from its neighbour:
N1–H14 1.091 1.005 -277.6
N1–H15 0.893 1.005 700.2
C2–H16 1.075 1.083 34.9
C3–H17 0.971 1.084 518.9
C5–H18 1.055 1.082 108.1
C6–H19 1.186 1.081 -273.2
C12–H20 0.907 1.079 982.1
C13–H21 1.155 1.082 -186.2

C=C[C@H](SC#N)P(C)C

Energy above the relaxed shape: 73.1 kJ/mol

Forces:
C1 1.3 0.7 -2.4
C2 -5.5 -0.6 0.3
C3 16.1 -15.3 20.9
S4 -78.1 -263.4 226.2
C5 234.8 868.6 -755.0
N6 -168.1 -590.7 511.1
P7 5.1 0.5 3.1
C8 -2.7 -0.6 -0.9
C9 0.5 -1.2 -0.2
H10 -0.4 -0.6 0.1
H11 -0.8 0.3 0.5
H12 1.1 -0.2 -0.6
H13 -3.7 2.2 -3.0
H14 0.2 0.0 0.3
H15 0.7 -0.2 0.1
H16 0.5 -0.7 0.3
H17 -0.6 -0.1 -0.8
H18 -0.4 1.4 -0.3
H19 0.0 -0.2 0.3

Positions:
C1 0.946 2.353 0.306
C2 -0.067 1.557 0.646
C3 -0.474 0.373 -0.158
S4 -2.161 0.612 -0.846
C5 -1.826 1.778 -1.847
N6 -1.556 2.724 -2.664
P7 -0.571 -1.177 0.881
C8 1.209 -1.274 1.317
C9 -0.616 -2.419 -0.468
H10 1.215 3.206 0.912
H11 1.523 2.174 -0.592
H12 -0.654 1.759 1.535
H13 0.202 0.217 -1.000
H14 1.461 -0.491 2.028
H15 1.847 -1.179 0.438
H16 1.394 -2.239 1.788
H17 -1.585 -2.400 -0.963
H18 -0.480 -3.409 -0.032
H19 0.168 -2.248 -1.207

Bond to hydrogen, length, relaxed length, force on H away from its neighbour:
C1–H10 1.080 1.080 -0.5
C1–H11 1.082 1.082 -0.9
C2–H12 1.084 1.084 -1.1
C3–H13 1.091 1.091 -0.3
C8–H14 1.087 1.087 0.2
C8–H15 1.090 1.090 0.3
C8–H16 1.090 1.090 0.8
C9–H17 1.088 1.088 0.9
C9–H18 1.090 1.090 -1.4
C9–H19 1.091 1.091 -0.2